# Bonds broken and formed, computed (isolated molecules, 298.15 K, bond dissociation enthalpies in kJ/mol, ±2 kJ/mol)

C=C(C)CC(=N)CO + ClCl -> C=C(C)CCl + N=C(Cl)CO: ΔH -94.0 kJ/mol
  broken: C-C in C=C(C)CC(=N)CO 329.9, Cl-Cl in ClCl 242.0
  formed: C-Cl in C=C(C)CCl 298.4, C-Cl in N=C(Cl)CO 367.5

O=C(CO)Nc1cccc(Cl)c1 + C -> CCC(=O)Nc1cccc(Cl)c1 + O: ΔH -36.4 kJ/mol
  broken: C-O in O=C(CO)Nc1cccc(Cl)c1 382.4, C-H in C 438.0
  formed: C-C in CCC(=O)Nc1cccc(Cl)c1 360.4, O-H in O 496.4